Calculated positions (Å), molecules relaxed and distorted. Atoms in the order of the SMILES, hydrogens last

CC(=O)[C@@H]1[C@@H]2CCC[C@@H]21:

0.62 eV higher:
atom x y z
C1 -2.45 -0.82 -1.50
C2 -1.35 -0.50 -0.51
O3 -1.48 -0.76 0.67
C4 -0.15 0.15 -1.22
C5 1.27 -0.16 -0.59
C6 1.45 -0.87 0.74
C7 1.02 0.13 1.84
C8 0.46 1.38 1.13
C9 0.68 1.18 -0.35
H10 -2.77 0.10 -2.00
H11 -3.28 -1.28 -0.99
H12 -2.07 -1.49 -2.28
H13 -0.20 0.29 -2.16
H14 2.00 -0.32 -1.36
H15 2.50 -1.15 0.85
H16 0.86 -1.79 0.79
H17 0.27 -0.31 2.49
H18 1.88 0.40 2.45
H19 0.99 2.28 1.45
H20 -0.59 1.53 1.37
H21 0.97 2.03 -0.95

Relaxed:
atom x y z
C1 -2.45 -0.82 -1.50
C2 -1.35 -0.50 -0.51
O3 -1.48 -0.76 0.67
C4 -0.14 0.13 -1.09
C5 1.27 -0.16 -0.59
C6 1.45 -0.87 0.74
C7 1.02 0.13 1.84
C8 0.46 1.38 1.13
C9 0.68 1.18 -0.35
H10 -2.77 0.10 -2.00
H11 -3.28 -1.28 -0.99
H12 -2.07 -1.49 -2.28
H13 -0.20 0.29 -2.16
H14 2.00 -0.32 -1.36
H15 2.50 -1.15 0.85
H16 0.86 -1.79 0.79
H17 0.27 -0.31 2.49
H18 1.88 0.40 2.45
H19 0.99 2.28 1.45
H20 -0.59 1.53 1.37
H21 0.97 2.03 -0.95

C=C(C)N1C[C@@H]1[SiH3]:

Relaxed:
atom x y z
C1 -1.37 0.86 -1.35
C2 -1.15 -0.17 -0.53
C3 -2.04 -1.38 -0.45
N4 -0.11 -0.19 0.43
C5 1.03 -1.06 0.16
C6 1.18 0.43 0.09
Si7 1.96 1.40 1.47
H8 -2.22 0.86 -2.01
H9 -0.72 1.72 -1.36
H10 -2.46 -1.46 0.55
H11 -1.47 -2.29 -0.65
H12 -2.85 -1.31 -1.17
H13 1.04 -1.58 -0.79
H14 1.42 -1.60 1.01
H15 1.25 0.81 -0.93
H16 1.27 2.69 1.64
H17 1.86 0.61 2.71
H18 3.38 1.66 1.17

8.78 eV higher:
atom x y z
C1 -1.15 0.92 -1.22
C2 -1.20 -0.29 -0.79
C3 -1.80 -1.30 -0.49
N4 -0.23 -0.16 0.25
C5 0.94 -1.23 0.12
C6 1.23 0.39 0.22
Si7 2.02 1.34 1.40
H8 -2.31 0.85 -2.08
H9 -0.70 1.80 -1.33
H10 -2.27 -1.30 0.49
H11 -1.48 -2.27 -0.69
H12 -2.62 -1.20 -1.23
H13 1.08 -1.64 -0.90
H14 1.39 -1.52 1.01
H15 1.16 0.93 -0.97
H16 1.18 2.73 1.54
H17 1.86 0.58 2.73
H18 3.24 1.57 1.25

C=CCNC(=O)Nc1ccc(C)cc1:

1.27 eV higher:
atom x y z
C1 1.66 -0.64 -4.29
C2 2.10 -0.97 -3.08
C3 2.59 0.03 -2.08
N4 1.83 0.00 -0.84
C5 2.20 -1.09 0.05
O6 3.05 -1.74 -0.03
N7 1.20 -1.13 1.11
C8 -0.01 -0.44 1.34
C9 -1.16 -1.16 1.65
C10 -2.35 -0.49 1.94
C11 -2.42 0.90 1.89
C12 -3.72 1.61 2.16
C13 -1.26 1.61 1.57
C14 -0.06 0.95 1.31
H15 1.64 0.39 -4.62
H16 1.32 -1.39 -4.99
H17 2.12 -2.01 -2.76
H18 3.62 -0.18 -1.81
H19 2.53 1.03 -2.49
H20 0.88 0.34 -0.88
H21 1.34 -2.00 1.61
H22 -1.12 -2.24 1.68
H23 -3.23 -1.07 2.19
H24 -4.29 1.10 2.93
H25 -4.33 1.66 1.26
H26 -3.54 2.63 2.49
H27 -1.29 2.69 1.55
H28 0.83 1.52 1.12

Relaxed:
atom x y z
C1 1.66 -0.64 -4.29
C2 2.10 -0.97 -3.08
C3 2.59 0.03 -2.08
N4 1.83 0.00 -0.84
C5 2.08 -1.00 0.06
O6 3.05 -1.74 -0.03
N7 1.20 -1.13 1.11
C8 -0.01 -0.44 1.34
C9 -1.16 -1.16 1.65
C10 -2.35 -0.49 1.94
C11 -2.42 0.90 1.89
C12 -3.72 1.61 2.16
C13 -1.26 1.61 1.57
C14 -0.06 0.95 1.31
H15 1.64 0.39 -4.62
H16 1.32 -1.39 -4.99
H17 2.12 -2.01 -2.76
H18 3.62 -0.18 -1.81
H19 2.53 1.03 -2.49
H20 0.88 0.34 -0.88
H21 1.34 -2.00 1.61
H22 -1.12 -2.24 1.68
H23 -3.23 -1.07 2.19
H24 -4.29 1.10 2.93
H25 -4.33 1.66 1.26
H26 -3.54 2.63 2.49
H27 -1.29 2.69 1.55
H28 0.83 1.52 1.12

CN(C)C(=O)CC(=O)C#N:

3.65 eV higher:
atom x y z
C1 1.68 0.66 1.68
N2 0.68 0.69 0.58
C3 0.68 1.93 -0.23
C4 -0.16 -0.37 0.47
O5 -0.03 -1.35 0.92
C6 -1.17 -0.33 -0.61
C7 -1.86 -1.63 -0.77
O8 -3.01 -1.77 -0.66
C9 -0.95 -2.72 -1.33
N10 -0.28 -3.65 -1.80
H11 1.30 -0.33 2.34
H12 2.70 0.65 1.09
H13 1.58 1.34 2.28
H14 -0.24 1.86 -0.81
H15 1.43 1.75 -0.99
H16 0.65 2.81 0.43
H17 -2.06 0.44 -0.53
H18 -0.70 -0.16 -1.71

Relaxed:
atom x y z
C1 1.62 0.64 1.62
N2 0.60 0.70 0.59
C3 0.62 1.87 -0.26
C4 -0.18 -0.38 0.39
O5 -0.13 -1.39 1.08
C6 -1.19 -0.32 -0.75
C7 -1.86 -1.67 -0.86
O8 -3.03 -1.86 -0.63
C9 -1.00 -2.76 -1.34
N10 -0.33 -3.59 -1.80
H11 1.47 -0.25 2.22
H12 2.62 0.60 1.17
H13 1.56 1.53 2.25
H14 -0.29 1.95 -0.84
H15 1.47 1.84 -0.95
H16 0.72 2.76 0.35
H17 -1.96 0.42 -0.56
H18 -0.70 -0.09 -1.70